**Enthalpies of homolysis (computed, isolated molecules, 298.15 K, ±2 kJ/mol)**

CC(=O)CNCS(C)(=O)=O

| bond | radicals formed | enthalpy of homolysis (kJ/mol) |
| --- | --- | --- |
| C-S | [CH2]NCC(C)=O + C[S](=O)=O | 282 |
| C-S | CC(=O)CNC[S](=O)=O + methyl radical, [CH3] | 288 |
| C-C | acetyl radical, C[C]=O + [CH2]NCS(C)(=O)=O | 329 |
| C-H | CC(=O)[CH]NCS(C)(=O)=O + hydrogen atom, [H] | 336 |
| C-N | [CH2]C(C)=O + CS(=O)(=O)C[NH] | 341 |
| C-C | methyl radical, [CH3] + CS(=O)(=O)CNC[C]=O | 367 |
| C-N | CC(=O)C[NH] + [CH2]S(C)(=O)=O | 372 |
| C-H | CC(=O)CN[CH]S(C)(=O)=O + hydrogen atom, [H] | 384 |
| C-H | [CH2]C(=O)CNCS(C)(=O)=O + hydrogen atom, [H] | 408 |
| N-H | CC(=O)C[N]CS(C)(=O)=O + hydrogen atom, [H] | 417 |
| C-H | [CH2]S(=O)(=O)CNCC(C)=O + hydrogen atom, [H] | 437 |

CC(=O)ON1CC(C(C)C)CC1=O

| bond | radicals formed | enthalpy of homolysis (kJ/mol) |
| --- | --- | --- |
| N-O | CC([O])=O + CC(C)C1C[N]C(=O)C1 | 246 |
| C-O | acetyl radical, C[C]=O + CC(C)C1CC(=O)N([O])C1 | 288 |
| C-C | CC(=O)ON1C[CH]CC1=O + isopropyl radical, C[CH]C | 360 |
| C-C | C[CH]C1CC(=O)N(OC(C)=O)C1 + methyl radical, [CH3] | 367 |
| C-H | CC(=O)ON1CC(C(C)C)[CH]C1=O + hydrogen atom, [H] | 394 |
| C-H | CC(=O)ON1[CH]C(C(C)C)CC1=O + hydrogen atom, [H] | 394 |
| C-C | methyl radical, [CH3] + CC(C)C1CC(=O)N(O[C]=O)C1 | 397 |
| C-H | C[C](C)C1CC(=O)N(OC(C)=O)C1 + hydrogen atom, [H] | 403 |
| C-H | CC(=O)ON1C[C](C(C)C)CC1=O + hydrogen atom, [H] | 403 |
| C-H | [CH2]C(=O)ON1CC(C(C)C)CC1=O + hydrogen atom, [H] | 413 |
| C-H | [CH2]C(C)C1CC(=O)N(OC(C)=O)C1 + hydrogen atom, [H] | 424 |

CS(=O)(=O)C1CC1c1cccs1

| bond | radicals formed | enthalpy of homolysis (kJ/mol) |
| --- | --- | --- |
| C-S | methyl radical, [CH3] + O=[S](=O)C1CC1c1cccs1 | 305 |
| C-S | C[S](=O)=O + [CH]1CC1c1cccs1 | 343 |
| C-H | CS(=O)(=O)C1C[C]1c1cccs1 + hydrogen atom, [H] | 399 |
| C-H | [CH2]S(=O)(=O)C1CC1c1cccs1 + hydrogen atom, [H] | 438 |
| C-H | CS(=O)(=O)[C]1CC1c1cccs1 + hydrogen atom, [H] | 455 |
| C-H | CS(=O)(=O)C1[CH]C1c1cccs1 + hydrogen atom, [H] | 458 |
| C-H | CS(=O)(=O)C1CC1c1[c]ccs1 + hydrogen atom, [H] | 483 |
| C-H | CS(=O)(=O)C1CC1c1c[c]cs1 + hydrogen atom, [H] | 484 |
| C-H | CS(=O)(=O)C1CC1c1cc[c]s1 + hydrogen atom, [H] | 493 |
| C-C | CS(=O)(=O)C1[CH]C1 + [c]1cccs1 | 494 |

CC#CC(CB(O)O)(OC)OC

| bond | radicals formed | enthalpy of homolysis (kJ/mol) |
| --- | --- | --- |
| C-O | CC#C[C](CB(O)O)OC + methoxy radical, C[O] | 317 |
| C-C | CC#C[C](OC)OC + [CH2]B(O)O | 329 |
| C-O | CC#CC([O])(CB(O)O)OC + methyl radical, [CH3] | 353 |
| C-H | [CH2]C#CC(CB(O)O)(OC)OC + hydrogen atom, [H] | 381 |
| C-H | CC#CC([CH]B(O)O)(OC)OC + hydrogen atom, [H] | 404 |
| C-H | [CH2]OC(C#CC)(CB(O)O)OC + hydrogen atom, [H] | 405 |
| C-B | [CH2]C(C#CC)(OC)OC + O[B]O | 453 |
| O-H | CC#CC(CB([O])O)(OC)OC + hydrogen atom, [H] | 482 |
| C-C | [C]#CC + CO[C](CB(O)O)OC | 493 |
| C-C | methyl radical, [CH3] + [C]#CC(CB(O)O)(OC)OC | 527 |
| B-O | CC#CC(C[B]O)(OC)OC + hydroxyl radical, [OH] | 630 |